Computed enthalpies of homolysis (gas phase, 298.15 K, ±0.5 kcal/mol)

C=Cc1cc(C(=O)O)n[nH]1:

bond: radicals formed; enthalpy of homolysis (kcal/mol)
N-H: C=CC1=CC(C(=O)O)=N[N]1 + [H]; 101.6
C-H: C=[C]c1cc(C(=O)O)n[nH]1 + [H]; 105.4
C-O: C=Cc1cc([C]=O)n[nH]1 + [OH]; 109.5
O-H: C=Cc1cc(C([O])=O)n[nH]1 + [H]; 110.6
C-C: C=Cc1c[c]n[nH]1 + O=[C]O; 110.7
C-H: [CH]=Cc1cc(C(=O)O)n[nH]1 + [H]; 110.8
C-H: C=Cc1[c]c(C(=O)O)n[nH]1 + [H]; 122.4
C-C: [CH]=C + O=C(O)c1c[c][nH]n1; 124.4

C=CCCC=NO:

C-C: [CH2]C=C + [CH2]C=NO; 60.2
N-O: C=CCCC=[N] + [OH]; 61.5
O-H: C=CCCC=N[O] + [H]; 84.2
C-H: C=CC[CH]C=NO + [H]; 85.0
C-H: C=C[CH]CC=NO + [H]; 85.7
C-C: [CH2]CC=C + [CH]=NO; 97.0
C-C: [CH]=C + [CH2]CC=NO; 100.4
C-H: C=CCC[C]=NO + [H]; 103.7
C-H: C=[C]CCC=NO + [H]; 108.1
C-H: [CH]=CCCC=NO + [H]; 111.3

Nc1ccc(C(N)(O)Cc2cccs2)cc1:

C-C: N[C](O)c1ccc(N)cc1 + [CH2]c1cccs1; 62.7
C-N: Nc1ccc([C](O)Cc2cccs2)cc1 + [NH2]; 79.3
C-O: N[C](Cc1cccs1)c1ccc(N)cc1 + [OH]; 85.5
C-H: Nc1ccc(C(N)(O)[CH]c2cccs2)cc1 + [H]; 88.7
N-H: [NH]c1ccc(C(N)(O)Cc2cccs2)cc1 + [H]; 90.1
C-C: Nc1cc[c]cc1 + N[C](O)Cc1cccs1; 99.3
N-H: [NH]C(O)(Cc1cccs1)c1ccc(N)cc1 + [H]; 102.2
C-N: [NH2] + NC(O)(Cc1cccs1)c1cc[c]cc1; 103.8
O-H: Nc1ccc(C(N)([O])Cc2cccs2)cc1 + [H]; 105.6
C-C: [CH2]C(N)(O)c1ccc(N)cc1 + [c]1cccs1; 110.5
C-H: Nc1c[c]c(C(N)(O)Cc2cccs2)cc1 + [H]; 112.2
C-H: Nc1[c]cc(C(N)(O)Cc2cccs2)cc1 + [H]; 112.7
C-H: Nc1ccc(C(N)(O)Cc2c[c]cs2)cc1 + [H]; 115.1
C-H: Nc1ccc(C(N)(O)Cc2[c]ccs2)cc1 + [H]; 115.3
C-H: Nc1ccc(C(N)(O)Cc2cc[c]s2)cc1 + [H]; 117.3